Conformers of O=C(O)C/C=C\C(=O)CC(F)F (calculated, isolated molecules, atoms numbered as in the SMILES, hydrogens last, ±0.4 kJ/mol)

conformer: shape, relative energy (kJ/mol)
1: O1-C2-O3-H13 0°; O1-C2-C4-C5 -3°; C2-C4-C5-C6 -177°; C5-C6-C7-O8 -3°; C6-C7-C9-C10 -166°, 0.00
2: O1-C2-O3-H13 -180°; O1-C2-C4-C5 102°; C2-C4-C5-C6 94°; C5-C6-C7-O8 -26°; C6-C7-C9-C10 165°; hydrogen bond O3-H···O8 1.80 Å, 2.60